Conformers of O=C(Cc1ccc(Cl)cc1)O/N=C\C1CCC1 (calculated, isolated molecules, atoms numbered as in the SMILES, hydrogens last, from a machine-learned potential, ±0.4 kJ/mol)

| conformer | shape | ΔE (kJ/mol) |
| --- | --- | --- |
| 1 | O1-C2-C3-C4 119°; C2-C3-C4-C5 -65°; O1-C2-O11-N12 5°; C2-O11-N12-C13 -156°; N12-C13-C14-C15 67° | 0.0 |
| 2 | O1-C2-C3-C4 105°; C2-C3-C4-C5 -56°; O1-C2-O11-N12 177°; C2-O11-N12-C13 165°; N12-C13-C14-C15 -57° | 1.6 |
| 3 | O1-C2-C3-C4 -98°; C2-C3-C4-C5 65°; O1-C2-O11-N12 -178°; C2-O11-N12-C13 -173°; N12-C13-C14-C15 171° | 1.6 |
| 4 | O1-C2-C3-C4 99°; C2-C3-C4-C5 115°; O1-C2-O11-N12 175°; C2-O11-N12-C13 168°; N12-C13-C14-C15 -69° | 1.7 |